Computed enthalpies of isomers (gas phase, 298.15 K)

**C8H15BrN2O2 (±1 kJ/mol)**

isomer	ΔH relative to the lowest isomer listed (kJ/mol)
CC(=O)[C@H]1C[C@H](CO)C[C@]1(Br)NN	0
CC(=O)[C@H]1C[C@@H](CO)C[C@@]1(Br)NN	7
CC(=O)[C@H]1C[C@H](CO)C[C@@]1(Br)NN	12
CC(=O)[C@H]1C[C@@H](CO)C[C@]1(Br)NN	13

**C14H23F2N5 (±1.3 kJ/mol)**

isomer	ΔH relative to the lowest isomer listed (kJ/mol)
CN(C)[C@]1(NN)CC[C@H](N)Cc2cc(C(F)F)c(N)cc21	0
CN(C)[C@]1(NN)CC[C@@H](N)Cc2cc(C(F)F)c(N)cc21	7

**C12H14ClNO2 (±3 kJ/mol)**

isomer	ΔH relative to the lowest isomer listed (kJ/mol)
CC(=O)CCNC(=O)Cc1ccc(Cl)cc1	0
O=C[C@H](CCc1ccccc1)C(=O)NCCl	44
CN(C)/C=C/C(=O)OCc1ccc(Cl)cc1	106
Cc1c(C#N)ccc(CCOCCO)c1Cl	122
COC(CCC#N)(OC)c1ccc(Cl)cc1	148

**C5H7F3 (±0.8 kJ/mol)**

isomer	ΔH relative to the lowest isomer listed (kJ/mol)
FC[C@H]1C[C@@H]1C(F)F	0
FC[C@H]1C[C@H]1C(F)F	6

**C9H18 (±0.8 kJ/mol)**

isomer	ΔH relative to the lowest isomer listed (kJ/mol)
CC(C)/C=C/C(C)(C)C	0
CC(C)/C=C\C(C)(C)C	16

**C3H4BF3O3 (±0.8 kJ/mol)**

isomer	ΔH relative to the lowest isomer listed (kJ/mol)
OB(O)/C=C\OC(F)(F)F	0
OB(O)/C=C/OC(F)(F)F	2

**C16H20ClN3O (±1.3 kJ/mol)**

isomer	ΔH relative to the lowest isomer listed (kJ/mol)
CN(C)c1ccc(O[C@H]2CCN[C@H](Cl)C2)c2cnccc12	0
CN(C)c1ccc(O[C@H]2CCN[C@@H](Cl)C2)c2cnccc12	4

**C6H7BO2S (±1.9 kJ/mol)**

isomer	ΔH relative to the lowest isomer listed (kJ/mol)
OB(O)c1ccccc1S	0
OB(O)c1ccc(S)cc1	3
C=Cc1ccc(B(O)O)s1	54